Isomers of C19H35NOS, computed (gas phase, 298.15 K, from a machine-learned potential, ±0.3 kcal/mol)

isomer                                                ΔH relative to the lowest isomer listed (kcal/mol)
O[C@@H](C1CCCCC1)[C@@H]1CCC[C@H](CN[C@H]2CCSC2)CC1    3.3
O[C@@H](C1CCCCC1)[C@@H]1CCC[C@@H](CN[C@H]2CCSC2)CC1   0.3
O[C@@H](C1CCCCC1)[C@@H]1CCC[C@@H](CN[C@@H]2CCSC2)CC1  0.1
O[C@@H](C1CCCCC1)[C@@H]1CCC[C@H](CN[C@@H]2CCSC2)CC1   0.0